# Vibrations of COCC[C@H](C=O)Cc1ccccc1, C12H16O2, calculated (gas phase, harmonic)

Frequencies (harmonic, cm-1): 23, 38, 59, 65, 93, 111, 172, 192, 200, 233, 285, 302, 356, 384, 412, 424, 494, 554, 587, 629, 661, 713, 745, 796, 827, 850, 860, 884, 924, 958, 987, 988, 1005, 1018, 1020, 1050, 1063, 1095, 1123, 1140, 1172, 1174, 1183, 1199, 1209, 1222, 1231, 1266, 1268, 1309, 1325, 1338, 1360, 1388, 1392, 1418, 1430, 1480, 1482, 1486, 1493, 1500, 1513, 1532, 1535, 1632, 1654, 1777, 2935, 2988, 2993, 2997, 3021, 3047, 3053, 3058, 3095, 3100, 3144, 3166, 3169, 3185, 3194, 3207
Zero-point energy: 6.983 eV
Entropy at 298.15 K (vibrations below 60 cm^-1 counted as 60): 498.6 J/(mol K)
Rotational constants (GHz): 1.200, 0.395, 0.337